# Enthalpies of isomers (computed, gas phase, 298.15 K, ±1.2 kJ/mol)

## C12H17NO

isomer: relative enthalpy (kJ/mol)
CC/C(=N/Cc1ccc(C)cc1)OC: 17.1
CC/C(=N\Cc1ccc(C)cc1)OC: 0.0

## C17H20F2N3OP

CP(C)c1c(C(F)F)cc(/C=N\[C@H]2CCCCO2)c2cnncc12: 31.4
CP(C)c1c(C(F)F)cc(/C=N/[C@H]2CCCCO2)c2cnncc12: 0.0